**Reaction enthalpies from bond strengths, calculated (gas phase, 298.15 K, bond dissociation enthalpies in kJ/mol, from a machine-learned potential, ±2 kJ/mol)**

C(#CCC1CC1)Cc1ccccc1 + chloromethane (CCl) → methane (C) + Clc1cccc(CC#CCC2CC2)c1; broken H-C in C(#CCC1CC1)Cc1ccccc1 470.9, C-Cl in chloromethane (CCl) 349.7; formed H-C in methane (C) 438.0, C-Cl in Clc1cccc(CC#CCC2CC2)c1 408.2; ΔH 820.6 - 846.2 = -25.6 kJ/mol

O=[N+]([O-])c1nc2ccc(CO)cc2[nH]1 + hydrogen ([H][H]) → water (O) + Cc1ccc2nc([N+](=O)[O-])[nH]c2c1; broken O-C in O=[N+]([O-])c1nc2ccc(CO)cc2[nH]1 337.4, H-H in hydrogen ([H][H]) 435.4; formed O-H in water (O) 496.4, C-H in Cc1ccc2nc([N+](=O)[O-])[nH]c2c1 372.5; ΔH 772.8 - 868.9 = -96.1 kJ/mol